Computed forces (±0.009 eV/Å), one bond to hydrogen stretched or pressed. Atoms in the order of the SMILES, hydrogens last

molecule        bond    relaxed length (Å)  length (Å)  force on H, away from its neighbour (eV/Å)  energy above the relaxed shape (eV)
CC(=O)CCOCOCCO  C7–H20  1.090               0.960       6.294                                       0.359